## Conformers (computed, gas phase, atoms numbered as in the SMILES, hydrogens last, ±0.1 kcal/mol)

### ClC[C@H](Cl)CCc1ccccc1

conformer: shape | relative energy (kcal/mol)
1: Cl1-C2-C3-Cl4 -172°; C2-C3-C5-C6 -177°; C3-C5-C6-C7 58°; C5-C6-C7-C8 -106° | 0.00
2: Cl1-C2-C3-Cl4 -172°; C2-C3-C5-C6 -176°; C3-C5-C6-C7 178°; C5-C6-C7-C8 88° | 0.92
3: Cl1-C2-C3-Cl4 68°; C2-C3-C5-C6 -171°; C3-C5-C6-C7 59°; C5-C6-C7-C8 75° | 1.10
4: Cl1-C2-C3-Cl4 -171°; C2-C3-C5-C6 71°; C3-C5-C6-C7 -64°; C5-C6-C7-C8 -61° | 1.45
5: Cl1-C2-C3-Cl4 72°; C2-C3-C5-C6 -56°; C3-C5-C6-C7 -56°; C5-C6-C7-C8 121° | 1.70

### C(=C/[C@H]1CC[C@H](O[C@H]2CCCOC2)[C@H]2O[C@H]21)/CSc1cccnn1

1: C1-C2-C3-C4 117°; C5-C6-O7-C8 106°; C6-O7-C8-C9 178°; C2-C1-C17-S18 85°; C1-C17-S18-C19 175° | 0.00
2: C1-C2-C3-C4 126°; C5-C6-O7-C8 87°; C6-O7-C8-C9 84°; C2-C1-C17-S18 -121°; C1-C17-S18-C19 78° | 3.65
3: C1-C2-C3-C4 111°; C5-C6-O7-C8 155°; C6-O7-C8-C9 168°; C2-C1-C17-S18 91°; C1-C17-S18-C19 73° | 3.99
4: C1-C2-C3-C4 90°; C5-C6-O7-C8 89°; C6-O7-C8-C9 82°; C2-C1-C17-S18 99°; C1-C17-S18-C19 75° | 4.64
5: C1-C2-C3-C4 38°; C5-C6-O7-C8 82°; C6-O7-C8-C9 84°; C2-C1-C17-S18 116°; C1-C17-S18-C19 -75° | 5.59

### C(=C/[C@H]1CC[C@H](O[C@@H]2CCCOC2)[C@H]2O[C@H]21)/CSc1cccnn1

1: C1-C2-C3-C4 106°; C5-C6-O7-C8 -60°; C6-O7-C8-C9 -129°; C2-C1-C17-S18 -80°; C1-C17-S18-C19 111° | 0.00
2: C1-C2-C3-C4 128°; C5-C6-O7-C8 91°; C6-O7-C8-C9 -161°; C2-C1-C17-S18 -122°; C1-C17-S18-C19 76° | 1.88
3: C1-C2-C3-C4 103°; C5-C6-O7-C8 -65°; C6-O7-C8-C9 -128°; C2-C1-C17-S18 -104°; C1-C17-S18-C19 -77° | 3.57
4: C1-C2-C3-C4 114°; C5-C6-O7-C8 154°; C6-O7-C8-C9 -79°; C2-C1-C17-S18 -83°; C1-C17-S18-C19 179° | 6.26
5: C1-C2-C3-C4 86°; C5-C6-O7-C8 88°; C6-O7-C8-C9 -158°; C2-C1-C17-S18 -101°; C1-C17-S18-C19 -77° | 7.61

### NCc1nc2ccc(O)cc2[nH]1

1: H13-N1-C2-C3 -165°; N1-C2-C3-N4 -152°; C7-C8-O9-H19 1° | 0.00
2: H13-N1-C2-C3 77°; N1-C2-C3-N4 -152°; C7-C8-O9-H19 -179° | 0.39
3: H13-N1-C2-C3 57°; N1-C2-C3-N4 0°; C7-C8-O9-H19 0° | 1.76
4: H13-N1-C2-C3 57°; N1-C2-C3-N4 0°; C7-C8-O9-H19 -180° | 2.25
5: H13-N1-C2-C3 58°; N1-C2-C3-N4 -77°; C7-C8-O9-H19 180° | 2.96

### OC[C@H](Cl)S[C@H]1CC[C@H]2SC[C@H]3CCN[C@]321

1: H17-O1-C2-C3 -70°; O1-C2-C3-Cl4 -171°; C2-C3-S5-C6 -83°; C3-S5-C6-C7 -16°; hydrogen bond O1-H···N15 1.79 Å | 0.00
2: H17-O1-C2-C3 60°; O1-C2-C3-Cl4 -60°; C2-C3-S5-C6 -172°; C3-S5-C6-C7 84° | 0.46
3: H17-O1-C2-C3 -56°; O1-C2-C3-Cl4 -169°; C2-C3-S5-C6 -165°; C3-S5-C6-C7 87° | 0.61
4: H17-O1-C2-C3 62°; O1-C2-C3-Cl4 -64°; C2-C3-S5-C6 -89°; C3-S5-C6-C7 150° | 2.56

### OC[C@H](Cl)S[C@H]1CC[C@H]2SC[C@H]3CCN[C@@]321

1: H17-O1-C2-C3 62°; O1-C2-C3-Cl4 -61°; C2-C3-S5-C6 -176°; C3-S5-C6-C7 64° | 0.00
2: H17-O1-C2-C3 -56°; O1-C2-C3-Cl4 66°; C2-C3-S5-C6 -173°; C3-S5-C6-C7 64° | 0.73
3: H17-O1-C2-C3 -51°; O1-C2-C3-Cl4 -173°; C2-C3-S5-C6 71°; C3-S5-C6-C7 98° | 1.27
4: H17-O1-C2-C3 58°; O1-C2-C3-Cl4 -59°; C2-C3-S5-C6 68°; C3-S5-C6-C7 113° | 1.75